Calculated bond dissociation enthalpies (gas phase, 298.15 K, from a machine-learned potential, ±2 kJ/mol):

CSc1cc(CO)c(C(C)(C)C)o1

bond: radicals formed | bond dissociation enthalpy (kJ/mol)
- C-H: CSc1[c]c(CO)c(C(C)(C)C)o1 + hydrogen atom, [H] | 497
- C-C: CSc1cc(CO)[c]o1 + tert-butyl radical, C[C](C)C | 446
- O-H: CSc1cc(C[O])c(C(C)(C)C)o1 + hydrogen atom, [H] | 441
- C-C: CSc1c[c]c(C(C)(C)C)o1 + [CH2]O | 431
- C-H: [CH2]C(C)(C)c1oc(SC)cc1CO + hydrogen atom, [H] | 428
- C-H: [CH2]Sc1cc(CO)c(C(C)(C)C)o1 + hydrogen atom, [H] | 396
- C-S: C[S] + CC(C)(C)c1o[c]cc1CO | 388
- C-H: CSc1cc([CH]O)c(C(C)(C)C)o1 + hydrogen atom, [H] | 361
- C-O: [CH2]c1cc(SC)oc1C(C)(C)C + hydroxyl radical, [OH] | 341
- C-C: CSc1cc(CO)c([C](C)C)o1 + methyl radical, [CH3] | 296
- C-S: methyl radical, [CH3] + CC(C)(C)c1oc([S])cc1CO | 241

COCCC(O)c1ccc(C#N)cc1

- C-C: COCCC(O)c1cc[c]cc1 + [C]#N | 564
- C-H: COCCC(O)c1c[c]c(C#N)cc1 + hydrogen atom, [H] | 478
- C-H: COCCC(O)c1[c]cc(C#N)cc1 + hydrogen atom, [H] | 472
- O-H: COCCC([O])c1ccc(C#N)cc1 + hydrogen atom, [H] | 450
- C-H: COC[CH]C(O)c1ccc(C#N)cc1 + hydrogen atom, [H] | 425
- C-C: COCC[CH]O + N#Cc1cc[c]cc1 | 415
- C-H: [CH2]OCCC(O)c1ccc(C#N)cc1 + hydrogen atom, [H] | 407
- C-H: CO[CH]CC(O)c1ccc(C#N)cc1 + hydrogen atom, [H] | 400
- C-C: [CH2]OC + [CH2]C(O)c1ccc(C#N)cc1 | 378
- C-O: methoxy radical, C[O] + [CH2]CC(O)c1ccc(C#N)cc1 | 370
- C-O: methyl radical, [CH3] + N#Cc1ccc(C(O)CC[O])cc1 | 358
- C-O: COCC[CH]c1ccc(C#N)cc1 + hydroxyl radical, [OH] | 357
- C-H: COCC[C](O)c1ccc(C#N)cc1 + hydrogen atom, [H] | 335
- C-C: [CH2]COC + N#Cc1ccc([CH]O)cc1 | 321